**Deprotonation enthalpies, calculated (gas phase, 298.15 K, ±3 kJ/mol)**

**CNc1cncnc1C#Cc1ccccc1CNc1cc(C)c[nH]1**

| ion formed | atom | deprotonation enthalpy (kJ/mol) |
| --- | --- | --- |
| C[N-]c1cncnc1C#Cc1ccccc1CNc1cc(C)c[nH]1 | N | 1411.6 |
| CNc1cncnc1C#Cc1ccccc1CNc1cc(C)c[n-]1 | N | 1429.1 |
| CNc1cncnc1C#Cc1ccccc1C[N-]c1cc(C)c[nH]1 | N | 1446.7 |

**CNc1cncnc1CC(O)C=O**

| ion formed | atom | deprotonation enthalpy (kJ/mol) |
| --- | --- | --- |
| CNc1cncnc1CC([O-])C=O | O | 1437.1 |
| CNc1cncnc1C[C-](O)C=O | C | 1444.4 |
| C[N-]c1cncnc1CC(O)C=O | N | 1452.4 |